# Enthalpies of isomers (calculated, gas phase, 298.15 K)

## C10H12ClF3N4OS3 (±0.3 kcal/mol)

isomer: enthalpy above the lowest of these (kcal/mol)
- C[C@H]1C[C@H]2[C@@H](S[C@@H](Sc3nn[nH]n3)[C@@H](OC(F)(F)F)[C@H]2Cl)S1: 1.3
- C[C@H]1C[C@H]2[C@@H](S[C@H](Sc3nn[nH]n3)[C@H](OC(F)(F)F)[C@H]2Cl)S1: 0.3
- C[C@H]1C[C@@H]2[C@H](S[C@@H](Sc3nn[nH]n3)[C@H](OC(F)(F)F)[C@@H]2Cl)S1: 0.2
- C[C@H]1C[C@@H]2[C@H](S[C@@H](Sc3nn[nH]n3)[C@@H](OC(F)(F)F)[C@@H]2Cl)S1: 0.0

## C7H9NO2 (±0.2 kcal/mol)

- C#C[C@H]1C(=O)OC[C@H]1CN: 0.2
- C#C[C@H]1C(=O)OC[C@@H]1CN: 0.0

## C8H16N2 (±0.2 kcal/mol)

- CN(C)C/N=C\C1CCC1: 3.2
- CN(C)C/N=C/C1CCC1: 0.0

## C9H13N3 (±0.2 kcal/mol)

- CN(C)[N@]1C[C@@H]1c1ccncc1: 0.0
- CN(C)[N@]1C[C@H]1c1ccncc1: 0.0

## C11H11FO (±0.6 kcal/mol)

- COc1ccc(CC=C=CF)cc1: 41.6
- FCCC=C=COc1ccccc1: 38.8
- COc1ccc(C=C=CCF)cc1: 34.7
- C#CC[C@H](O)Cc1ccc(F)cc1: 26.0
- CC#C[C@H](O)Cc1ccc(F)cc1: 25.4
- OCCC=C=Cc1ccc(F)cc1: 25.0
- O=C=C(CCF)Cc1ccccc1: 8.7
- O=C(CC1CC1)c1ccc(F)cc1: 7.1
- Cc1ccc(C(=C=O)CCF)cc1: 4.7
- O=C(/C=C/CF)Cc1ccccc1: 2.4
- C=CCCC(=O)c1ccc(F)cc1: 0.5
- Cc1ccc(CC(=O)/C=C/F)cc1: 0.0

## C17H18BrN3O3 (±0.3 kcal/mol)

- O=C(O)c1cnn(CCCc2cccc(C(=O)N[C@H]3C[C@H]3Br)c2)c1: 1.2
- O=C(O)c1cnn(CCCc2cccc(C(=O)N[C@H]3C[C@@H]3Br)c2)c1: 0.0